Conformers (calculated, isolated molecules, atoms numbered as in the SMILES, hydrogens last, ±0.1 kcal/mol):

CO[C@H]1C=C(c2ccc([N+](=O)[O-])cc2)C1

| conformer | shape | relative energy (kcal/mol) |
| --- | --- | --- |
| 1 | C1-O2-C3-C4 -177°; C4-C5-C6-C7 180°; C8-C9-N10-O11 1° | 0.00 |
| 2 | C1-O2-C3-C4 75°; C4-C5-C6-C7 -1°; C8-C9-N10-O11 179° | 0.29 |
| 3 | C1-O2-C3-C4 -42°; C4-C5-C6-C7 1°; C8-C9-N10-O11 -180° | 0.96 |

C#CC/C=C/CO[C@H](C=C)C(C)=O

| conformer | shape | relative energy (kcal/mol) |
| --- | --- | --- |
| 1 | C2-C3-C4-C5 1°; C4-C5-C6-O7 7°; C5-C6-O7-C8 81°; C6-O7-C8-C9 -158°; O7-C8-C9-C10 -1° | 0.00 |
| 2 | C2-C3-C4-C5 0°; C4-C5-C6-O7 121°; C5-C6-O7-C8 171°; C6-O7-C8-C9 -82°; O7-C8-C9-C10 -11° | 0.47 |
| 3 | C2-C3-C4-C5 122°; C4-C5-C6-O7 3°; C5-C6-O7-C8 -172°; C6-O7-C8-C9 -164°; O7-C8-C9-C10 -2° | 0.80 |
| 4 | C2-C3-C4-C5 -126°; C4-C5-C6-O7 -125°; C5-C6-O7-C8 176°; C6-O7-C8-C9 -81°; O7-C8-C9-C10 -11° | 0.88 |
| 5 | C2-C3-C4-C5 -122°; C4-C5-C6-O7 7°; C5-C6-O7-C8 81°; C6-O7-C8-C9 -159°; O7-C8-C9-C10 -1° | 0.89 |

C#CC/C=C\CO[C@H](C=C)C(C)=O

| conformer | shape | relative energy (kcal/mol) |
| --- | --- | --- |
| 1 | C2-C3-C4-C5 -121°; C4-C5-C6-O7 111°; C5-C6-O7-C8 -76°; C6-O7-C8-C9 -72°; O7-C8-C9-C10 134° | 0.00 |
| 2 | C2-C3-C4-C5 -114°; C4-C5-C6-O7 -113°; C5-C6-O7-C8 72°; C6-O7-C8-C9 -167°; O7-C8-C9-C10 -3° | 0.21 |
| 3 | C2-C3-C4-C5 -114°; C4-C5-C6-O7 -114°; C5-C6-O7-C8 -173°; C6-O7-C8-C9 -163°; O7-C8-C9-C10 -3° | 1.26 |
| 4 | C2-C3-C4-C5 -109°; C4-C5-C6-O7 -115°; C5-C6-O7-C8 71°; C6-O7-C8-C9 -167°; O7-C8-C9-C10 -150° | 1.31 |
| 5 | C2-C3-C4-C5 128°; C4-C5-C6-O7 75°; C5-C6-O7-C8 179°; C6-O7-C8-C9 -171°; O7-C8-C9-C10 130° | 1.98 |

CS(=O)(=O)c1cccc(OCCN)c1

| conformer | shape | relative energy (kcal/mol) |
| --- | --- | --- |
| 1 | C1-S2-C5-C6 -84°; C8-C9-O10-C11 -176°; C9-O10-C11-C12 176°; O10-C11-C12-N13 -61°; C11-C12-N13-H25 55° | 0.00 |
| 2 | C1-S2-C5-C6 -89°; C8-C9-O10-C11 1°; C9-O10-C11-C12 177°; O10-C11-C12-N13 -65°; C11-C12-N13-H25 -179° | 0.26 |
| 3 | C1-S2-C5-C6 -87°; C8-C9-O10-C11 -3°; C9-O10-C11-C12 -175°; O10-C11-C12-N13 66°; C11-C12-N13-H25 179° | 0.33 |
| 4 | C1-S2-C5-C6 -86°; C8-C9-O10-C11 -176°; C9-O10-C11-C12 79°; O10-C11-C12-N13 63°; C11-C12-N13-H25 -61° | 0.93 |
| 5 | C1-S2-C5-C6 -83°; C8-C9-O10-C11 -177°; C9-O10-C11-C12 177°; O10-C11-C12-N13 -179°; C11-C12-N13-H25 -60° | 1.01 |

O=C(Nc1ccc2c(c1)CCS2)[C@H]1CCO[C@H]2OCCC[C@@H]21

| conformer | shape | relative energy (kcal/mol) |
| --- | --- | --- |
| 1 | O1-C2-N3-C4 1°; C2-N3-C4-C5 178°; O1-C2-C13-C14 -55° | 0.00 |
| 2 | O1-C2-N3-C4 -1°; C2-N3-C4-C5 0°; O1-C2-C13-C14 -50° | 0.44 |
| 3 | O1-C2-N3-C4 -3°; C2-N3-C4-C5 -168°; O1-C2-C13-C14 -50° | 0.58 |
| 4 | O1-C2-N3-C4 -1°; C2-N3-C4-C5 9°; O1-C2-C13-C14 -59° | 0.95 |
| 5 | O1-C2-N3-C4 -3°; C2-N3-C4-C5 9°; O1-C2-C13-C14 -57° | 0.95 |

O=C(Nc1ccc2c(c1)CCS2)[C@H]1CCO[C@@H]2OCCC[C@H]21

| conformer | shape | relative energy (kcal/mol) |
| --- | --- | --- |
| 1 | O1-C2-N3-C4 -1°; C2-N3-C4-C5 -180°; O1-C2-C13-C14 -57°; C2 on C13 axial; O18 on C17 equatorial; C21 on C22 equatorial; O16 on C17 equatorial; C13 on C22 equatorial | 0.00 |
| 2 | O1-C2-N3-C4 0°; C2-N3-C4-C5 -176°; O1-C2-C13-C14 -65°; C2 on C13 axial; O18 on C17 equatorial; C21 on C22 equatorial; O16 on C17 equatorial; C13 on C22 equatorial | 0.02 |
| 3 | O1-C2-N3-C4 3°; C2-N3-C4-C5 -8°; O1-C2-C13-C14 140°; hydrogen bond N3-H···O16 2.09 Å | 2.16 |
| 4 | O1-C2-N3-C4 1°; C2-N3-C4-C5 2°; O1-C2-C13-C14 142°; C2 on C13 axial; O18 on C17 equatorial; C21 on C22 equatorial; O16 on C17 equatorial; C13 on C22 equatorial | 3.78 |
| 5 | O1-C2-N3-C4 -4°; C2-N3-C4-C5 -175°; O1-C2-C13-C14 -50° | 4.02 |